Computed heats of reaction (gas phase, 298.15 K, ±3 kJ/mol)

reaction: reaction enthalpy (kJ/mol) | ΔG (kJ/mol) | log10 K
- CN(C)CC(S)=C=O + ClCl (chlorine) ⇌ CN(CCl)CC(S)=C=O + Cl (hydrogen chloride): -143.9 | -140.5 | 24.6
- COC(=O)CC(=C=O)C1CC1 + [H][H] (hydrogen) ⇌ COC(=O)CC(=C=O)C(C)C: -154.7 | -120.4 | 21.1
- COC(=O)CC(F)=C=O + O (water) ⇌ CO (methanol) + O=C=C(F)CC(=O)O: 17.0 | 12.5 | -2.2
- COC(C)=C=O + ClCl (chlorine) ⇌ CC(=C=O)OCCl + Cl (hydrogen chloride): -132.0 | -128.4 | 22.5
- COCC(=C=O)CC(C)C + ClCl (chlorine) ⇌ COCC(=C=O)C(Cl)C(C)C + Cl (hydrogen chloride): -125.8 | -122.4 | 21.4
- COCC(=C=O)CCC#N + ClCl (chlorine) ⇌ N#CCCC(=C=O)COCCl + Cl (hydrogen chloride): -135.4 | -131.5 | 23.0
- COCC(=C=O)CCO ⇌ COCC(=C=O)CC=O + [H][H] (hydrogen): 85.2 | 45.1 | -7.9
- COCC(=C=O)NC(C)=O + C (methane) ⇌ CC (ethane) + COCC(=C=O)NC=O: 40.2 | 38.2 | -6.7
- COCC(C)=C=O + C (methane) ⇌ CC (ethane) + COCC=C=O: 14.7 | 12.7 | -2.2
- COCCC(=C=O)c1ccc(N)cc1 + O[N+](=O)[O-] (nitric acid) ⇌ COCCC(=C=O)c1ccc(N)c([N+](=O)[O-])c1 + O (water): -137.5 | -128.7 | 22.5
- COCCC=C=O + C (methane) ⇌ C=C=O (ketene) + CCCOC: 6.4 | 1.8 | -0.3
- COc1ccc(C(=C=O)CB(O)O)cc1 + ClCl (chlorine) ⇌ O=C=C(CB(O)O)c1ccc(OCCl)cc1 + Cl (hydrogen chloride): -126.0 | -122.4 | 21.4